Electron affinities of radicals (computed, gas phase, 298.15 K, ±0.5 kcal/mol):

radical	anion	electron affinity (kcal/mol)
[NH]Nc1cnco1	[NH-]Nc1cnco1	18.9
[NH]Nc1cncc(O)c1	[NH-]Nc1cncc(O)c1	20.5
[NH]Nc1cncs1	[NH-]Nc1cncs1	21.2
[NH]Nc1cncnc1	[NH-]Nc1cncnc1	22.6
[NH]Nc1cnccn1	[NH-]Nc1cnccn1	23.4
N[N]c1cnco1	N[N-]c1cnco1	27.4
N[N]c1cncs1	N[N-]c1cncs1	30.8
N[N]c1cncn1CO	N[N-]c1cncn1CO	32.0
N[N]c1cncc(O)c1	N[N-]c1cncc(O)c1	34.4
N[N]c1cncnc1	N[N-]c1cncnc1	37.3
N[N]c1cnccn1	N[N-]c1cnccn1	37.7
NNc1cncc([O])c1	NNc1cncc([O-])c1	58.5
NNc1cncn1C[O]	NNc1cncn1C[O-]	72.1